**Bond dissociation enthalpies (computed, gas phase, 298.15 K, ±0.5 kcal/mol)**

**OCCC1C=COC1**

bond: radicals formed | bond dissociation enthalpy (kcal/mol)
C-C: [CH2]CO + [CH]1C=COC1 | 72.1
C-H: OCC[C]1C=COC1 + hydrogen atom, [H] | 81.1
C-C: [CH2]O + [CH2]C1C=COC1 | 86.8
C-O: hydroxyl radical, [OH] + [CH2]CC1C=COC1 | 94.1
C-H: OCCC1[CH]OC=C1 + hydrogen atom, [H] | 94.3
C-H: O[CH]CC1C=COC1 + hydrogen atom, [H] | 94.4
C-H: OC[CH]C1C=COC1 + hydrogen atom, [H] | 98.9
O-H: [O]CCC1C=COC1 + hydrogen atom, [H] | 105.0
C-H: OCCC1C=[C]OC1 + hydrogen atom, [H] | 115.1
C-H: OCCC1[C]=COC1 + hydrogen atom, [H] | 118.2

**BrC1CCOCC1**

C-Br: bromine atom, [Br] + [CH]1CCOCC1 | 71.7
C-H: BrC1C[CH]OCC1 + hydrogen atom, [H] | 96.3
C-H: Br[C]1CCOCC1 + hydrogen atom, [H] | 97.5
C-H: BrC1[CH]COCC1 + hydrogen atom, [H] | 97.6

**C#CC1CCOCC1**

C-H: C#C[C]1CCOCC1 + hydrogen atom, [H] | 87.2
C-H: C#CC1C[CH]OCC1 + hydrogen atom, [H] | 96.0
C-H: C#CC1[CH]COCC1 + hydrogen atom, [H] | 101.7
C-C: [C]#C + [CH]1CCOCC1 | 124.2
C-H: [C]#CC1CCOCC1 + hydrogen atom, [H] | 133.2

**C1CC(C2CC2)CCO1**

C-H: [CH]1CC(C2CC2)CCO1 + hydrogen atom, [H] | 96.0
C-H: C1C[C](C2CC2)CCO1 + hydrogen atom, [H] | 96.3
C-C: [CH]1CCOCC1 + [CH]1CC1 | 98.5
C-H: [CH]1COCCC1C1CC1 + hydrogen atom, [H] | 100.6
C-H: C1CC([C]2CC2)CCO1 + hydrogen atom, [H] | 106.7
C-H: [CH]1CC1C1CCOCC1 + hydrogen atom, [H] | 108.8